Enthalpies of isomers of C7H8N4O, calculated (isolated molecules, 298.15 K, from a machine-learned potential, ±2 kJ/mol)

| isomer | ΔH relative to the lowest isomer listed (kJ/mol) |
| --- | --- |
| C#Cc1cc(C(N)=O)nn1CN | 127.9 |
| O=C(NC1CC1)c1nccnn1 | 174.0 |
| O[C@H](c1cn[nH]n1)c1ccc[nH]1 | 97.4 |
| CCOc1ccnc2nn[nH]c12 | 109.0 |
| CC(=O)Nc1cc(CC#N)[nH]n1 | 0.0 |